Computed positions (bohr) and forces (hartree/bohr, ±0.00018), distorted molecules. Atoms in the order of the SMILES, hydrogens last

# C=C[C@H](OC)OC/C=C\SC

Energy above the relaxed shape: 0.0406 hartree

atom x y z Fx Fy Fz
C1 6.176 -3.495 -1.288 0.0004 0.0022 0.0014
C2 4.047 -3.247 -2.600 -0.0167 0.0014 -0.0001
C3 2.733 -0.785 -3.108 -0.0189 0.0082 0.0002
O4 3.938 1.135 -1.767 -0.0189 -0.0142 -0.0049
C5 3.021 3.566 -2.413 -0.0002 0.0046 -0.0013
O6 -0.395 -0.952 -2.456 0.1142 0.0131 -0.0731
C7 -0.417 -1.333 0.042 -0.0388 -0.0096 0.0443
C8 -3.195 -1.693 0.267 -0.0138 -0.0051 0.0331
C9 -4.637 -0.690 2.082 -0.0031 -0.0013 -0.0013
S10 -3.490 1.134 4.591 0.0000 0.0000 0.0006
C11 -6.298 2.935 5.279 0.0003 -0.0003 0.0002
H12 7.096 -1.870 -0.467 -0.0001 -0.0003 0.0004
H13 7.026 -5.332 -1.017 0.0000 0.0004 -0.0011
H14 3.123 -4.875 -3.427 0.0005 -0.0001 0.0000
H15 2.773 -0.363 -5.136 -0.0104 0.0000 0.0032
H16 4.139 4.920 -1.350 0.0000 -0.0006 -0.0002
H17 1.032 3.771 -1.922 0.0001 -0.0013 0.0003
H18 3.254 3.919 -4.435 0.0000 -0.0004 0.0005
H19 0.601 -3.005 0.715 0.0028 -0.0016 -0.0034
H20 0.208 0.276 1.174 0.0017 0.0025 0.0006
H21 -4.079 -2.884 -1.144 0.0020 0.0004 0.0007
H22 -6.647 -1.075 2.134 -0.0008 0.0016 -0.0002
H23 -5.883 4.071 6.939 -0.0002 0.0002 0.0002
H24 -6.779 4.169 3.712 -0.0002 0.0000 -0.0001
H25 -7.867 1.676 5.704 0.0000 0.0003 -0.0001

# COCNC(=O)[C@H](N)S(C)(=O)=O

Energy above the relaxed shape: 0.0419 hartree

atom x y z Fx Fy Fz
C1 0.919 -5.255 -1.595 0.0002 0.0001 0.0002
O2 3.446 -4.495 -2.084 -0.0002 -0.0002 -0.0006
C3 3.601 -2.044 -3.053 0.0025 -0.0006 0.0026
N4 2.966 -0.143 -1.204 0.0618 0.0193 0.0713
C5 0.703 1.023 -1.151 0.0101 -0.0014 0.0059
O6 -0.931 0.807 -2.764 -0.0025 0.0001 -0.0021
C7 0.283 2.733 1.132 0.0003 0.0000 -0.0013
N8 2.244 2.534 3.016 0.0008 0.0000 0.0019
S9 -2.700 1.935 2.658 0.0004 -0.0011 0.0005
C10 -5.170 2.441 0.490 0.0000 0.0002 0.0002
O11 -2.970 3.733 4.674 0.0000 0.0004 0.0001
O12 -2.539 -0.713 3.247 -0.0001 0.0005 0.0000
H13 -0.223 -5.120 -3.308 -0.0001 0.0001 -0.0001
H14 1.005 -7.207 -0.973 0.0000 0.0000 0.0000
H15 0.049 -4.107 -0.118 0.0002 0.0000 -0.0001
H16 2.324 -1.779 -4.651 -0.0007 0.0003 0.0000
H17 5.551 -1.785 -3.640 -0.0002 0.0000 -0.0002
H18 4.519 0.357 0.656 -0.0722 -0.0178 -0.0787
H19 0.119 4.675 0.471 0.0000 0.0001 0.0002
H20 2.024 0.909 4.013 -0.0009 0.0000 0.0001
H21 2.095 3.975 4.264 0.0004 0.0001 0.0003
H22 -4.974 1.137 -1.074 0.0001 -0.0001 -0.0002
H23 -5.092 4.391 -0.145 0.0000 0.0001 -0.0002
H24 -6.889 2.114 1.572 0.0001 -0.0001 0.0001